## Enthalpies of isomers of C20H28N4 (computed, isolated molecules, 298.15 K, ±1.4 kJ/mol)

| isomer | relative enthalpy (kJ/mol) |
| --- | --- |
| CN[C@@H]1CC[C@@H](N(C)c2ccccc2[C@@H](C)c2cccnc2)NC1 | 0.0 |
| CN[C@@H]1CC[C@H](N(C)c2ccccc2[C@H](C)c2cccnc2)NC1 | 9.3 |
| CN[C@@H]1CC[C@H](N(C)c2ccccc2[C@@H](C)c2cccnc2)NC1 | 6.7 |
| CN[C@@H]1CC[C@@H](N(C)c2ccccc2[C@H](C)c2cccnc2)NC1 | 6.8 |